Bond dissociation enthalpy by substituent, computed (gas phase, 298.15 K, ±0.5 kcal/mol)

substituent: molecule; product; bond dissociation enthalpy (kcal/mol)
nitro: O=[N+]([O-])C1CCN1; O=[N+]([O-])[C]1CCN1 + [H]; 87.2
amino: NC1CCN1; N[C]1CCN1 + [H]; 94.2
mercapto: SC1CCN1; S[C]1CCN1 + [H]; 90.5
phenoxy: c1ccc(OC2CCN2)cc1; c1ccc(O[C]2CCN2)cc1 + [H]; 94.2
fluoro: FC1CCN1; F[C]1CCN1 + [H]; 96.8
4-pyridyl: c1cc(C2CCN2)ccn1; c1cc([C]2CCN2)ccn1 + [H]; 80.7
difluoromethyl: FC(F)C1CCN1; FC(F)[C]1CCN1 + [H]; 94.9
acetamido: CC(=O)NC1CCN1; CC(=O)N[C]1CCN1 + [H]; 94.2
2-oxopropyl: CC(=O)CC1CCN1; CC(=O)C[C]1CCN1 + [H]; 93.2
formyl: O=CC1CCN1; O=C[C]1CCN1 + [H]; 78.1
methoxy: COC1CCN1; CO[C]1CCN1 + [H]; 93.7
4-(trifluoromethyl)phenyl: FC(F)(F)c1ccc(C2CCN2)cc1; FC(F)(F)c1ccc([C]2CCN2)cc1 + [H]; 80.6

mercapto: CC(CCS)P(=O)(O)O; CC([CH]CS)P(=O)(O)O + [H]; 94.6
cyano: CC(CCC#N)P(=O)(O)O; CC([CH]CC#N)P(=O)(O)O + [H]; 99.3
H: CCC(C)P(=O)(O)O; C[CH]C(C)P(=O)(O)O + [H]; 97.6
dimethylamino: CC(CCN(C)C)P(=O)(O)O; CC([CH]CN(C)C)P(=O)(O)O + [H]; 97.1
tert-butyl: CC(CCC(C)(C)C)P(=O)(O)O; CC([CH]CC(C)(C)C)P(=O)(O)O + [H]; 96.3
chloro: CC(CCCl)P(=O)(O)O; CC([CH]CCl)P(=O)(O)O + [H]; 97.1
ethynyl: C#CCCC(C)P(=O)(O)O; C#CC[CH]C(C)P(=O)(O)O + [H]; 99.0

4-cyanophenyl: N#Cc1ccc(CC(N=O)[N+](=O)[O-])cc1; N#Cc1ccc(C[CH][N+](=O)[O-])cc1 + [N]=O; 32.7
trifluoromethyl: O=NC(CC(F)(F)F)[N+](=O)[O-]; [N]=O + O=[N+]([O-])[CH]CC(F)(F)F; 31.1
methoxy: COCC(N=O)[N+](=O)[O-]; COC[CH][N+](=O)[O-] + [N]=O; 34.0
H: CC(N=O)[N+](=O)[O-]; C[CH][N+](=O)[O-] + [N]=O; 31.1
methyl: CCC(N=O)[N+](=O)[O-]; CC[CH][N+](=O)[O-] + [N]=O; 32.2
methoxycarbonyl: COC(=O)CC(N=O)[N+](=O)[O-]; COC(=O)C[CH][N+](=O)[O-] + [N]=O; 33.0